Calculated positions (Å), relaxed molecules. Atoms in no particular order

atom x y z
O1 -3.138 0.490 -2.318
C2 0.643 -0.235 -0.133
N3 -1.988 0.765 -2.160
H4 1.717 -0.132 -0.052
S5 -0.223 -0.786 1.273
O6 -1.277 -0.267 -1.459
O7 -1.358 1.731 -2.493
H8 0.647 -0.855 3.459
H9 1.948 -1.084 2.282
H10 0.604 0.325 -2.194
C11 0.074 0.007 -1.313
C12 1.056 -0.509 2.513
H13 1.295 0.548 2.594

Bonds of each atom but hydrogen, with their lengths:
O1: N3 1.193
C2: H4 1.082, S5 1.741, C11 1.332
N3: O1 1.193, O6 1.436, O7 1.200
S5: C2 1.741, C12 1.803
O6: N3 1.436, C11 1.386
O7: N3 1.200
C11: C2 1.332, O6 1.386, H10 1.076
C12: S5 1.803, H8 1.087, H9 1.086, H13 1.087

Double bonds: O1=N3, C2=C11

C2=C11 Z: S5 and O6 on the same side

SMILES: CS/C=C\O[N+](=O)[O-]

Atoms in the order of the SMILES: C12, S5, C2, C11, O6, N3, O1, O7

---

atom x y z
H1 2.902 -0.328 -0.904
C2 -2.227 -0.444 -1.038
O3 0.583 1.903 0.681
C4 2.022 -2.220 0.878
H5 1.886 -0.251 1.643
F6 1.312 -3.120 0.186
O7 2.209 0.336 -0.879
H8 -0.057 1.351 -1.210
H9 -3.490 1.987 0.406
H10 -1.779 -1.434 -1.097
F11 3.201 -2.087 0.230
C12 1.028 -0.244 -0.333
H13 -1.988 2.809 0.847
P14 -1.617 0.458 0.444
H15 -2.025 0.099 -1.963
C16 1.297 -0.913 1.010
C17 0.061 0.926 -0.205
H18 0.357 -1.123 1.522
F19 2.296 -2.757 2.067
C20 -2.429 2.077 0.173
H21 1.473 2.100 0.371
H22 0.609 -0.972 -1.035
H23 -2.316 2.422 -0.856
H24 -3.304 -0.577 -0.940

Bonds of each atom but hydrogen, with their lengths:
C2: H10 1.088, P14 1.839, H15 1.091, H24 1.090
O3: C17 1.418, H21 0.963
C4: F6 1.339, F11 1.352, C16 1.500, F19 1.333
F6: C4 1.339
O7: H1 0.960, C12 1.425
F11: C4 1.352
C12: O7 1.425, C16 1.524, C17 1.523, H22 1.095
P14: C2 1.839, C17 1.859, C20 1.831
C16: C4 1.500, H5 1.089, C12 1.524, H18 1.091
C17: O3 1.418, H8 1.098, C12 1.523, P14 1.859
F19: C4 1.333
C20: H9 1.090, H13 1.088, P14 1.831, H23 1.091

C17 [C@@H]: H8, O3, C12 clockwise seen from P14
C12 [C@@H]: H22, O7, C16 clockwise seen from C17

SMILES: CP(C)[C@@H](O)[C@@H](O)CC(F)(F)F

Atoms in the order of the SMILES: C2, P14, C20, C17, O3, C12, O7, C16, C4, F19, F11, F6

---

atom x y z
C1 0.000 -0.300 -0.659
S2 -0.414 0.228 1.024
Cl3 -2.584 -0.847 -1.335
H4 1.167 0.140 2.766
H5 -0.803 -0.060 -2.639
H6 1.956 0.413 1.189
O7 -0.515 1.706 0.955
H8 1.377 -1.228 1.643
C9 -1.102 0.108 -1.609
C10 1.196 -0.157 1.721
H11 -1.359 1.154 -1.466
H12 0.921 0.221 -0.929
H13 0.159 -1.378 -0.663

Bonds of each atom but hydrogen, with their lengths:
C1: S2 1.812, C9 1.511, H12 1.092, H13 1.090
S2: C1 1.812, O7 1.483, C10 1.796
Cl3: C9 1.784
O7: S2 1.483
C9: C1 1.511, Cl3 1.784, H5 1.086, H11 1.087
C10: S2 1.796, H4 1.087, H6 1.089, H8 1.089

Double bond: S2=O7

SMILES: C[S@@](=O)CCCl

Atoms in the order of the SMILES: C10, S2, O7, C1, C9, Cl3

---

atom x y z
C1 1.619 1.548 -1.165
H2 2.690 1.558 -0.977
C3 -2.221 -0.692 0.721
N4 1.341 -0.344 0.117
H5 1.411 1.926 -2.162
F6 -2.506 -1.980 0.576
F7 -3.091 0.002 -0.020
H8 2.121 -0.989 0.110
F9 -2.412 -0.374 1.991
S10 0.406 -1.927 1.984
H11 1.106 2.147 -0.413
C12 0.230 -0.867 0.748
H13 -0.885 0.133 -0.621
O14 1.123 0.208 -1.157
N15 -0.932 -0.346 0.265

Bonds of each atom but hydrogen, with their lengths:
C1: H2 1.087, H5 1.086, H11 1.090, O14 1.429
C3: F6 1.327, F7 1.337, F9 1.323, N15 1.410
N4: H8 1.012, C12 1.381, O14 1.405
F6: C3 1.327
F7: C3 1.337
F9: C3 1.323
S10: C12 1.638
C12: N4 1.381, S10 1.638, N15 1.362
O14: C1 1.429, N4 1.405
N15: C3 1.410, C12 1.362, H13 1.008

Double bond: S10=C12

SMILES: CONC(=S)NC(F)(F)F

Atoms in the order of the SMILES: C1, O14, N4, C12, S10, N15, C3, F7, F9, F6